Enthalpies of isomers (calculated, isolated molecules, 298.15 K):

C8H15NO (±0.8 kJ/mol):

isomer: ΔH relative to the lowest isomer listed (kJ/mol)
C1C[C@@H]2COC[C@@H]2CCN1: 0
C1C[C@@H]2COC[C@H]2CCN1: 2

C14H20N6O2S (±1.4 kJ/mol):

NC(=O)[C@@H]1CC[C@@H]2CCSC[C@]2(C(=O)Nc2cnncn2)NC1: 0
NC(=O)[C@@H]1CC[C@H]2CCSC[C@]2(C(=O)Nc2cnncn2)NC1: 3
NC(=O)[C@@H]1CC[C@@H]2CCSC[C@@]2(C(=O)Nc2cnncn2)NC1: 10
NC(=O)[C@@H]1CC[C@H]2CCSC[C@@]2(C(=O)Nc2cnncn2)NC1: 23

C7H7N5O (±2 kJ/mol):

CC(=O)Nc1cc(C#N)nc(N)n1: 0
CC(=O)Nc1nccc2n[nH]nc12: 117
O=C(Nc1cc[nH]c1)c1c[nH]nn1: 151
c1ncc(OCn2cncn2)cn1: 202
CCOc1cnc2nncnc2n1: 222
[N-]=[N+]=NC(=O)c1ncccc1CN: 247
NNc1ccc2ncnnc2c1O: 261
c1ncc(OCc2cn[nH]c2)nn1: 286

C10H12O2 (±0.9 kJ/mol):

CC#C[C@@H]1C(=O)OC[C@H]1C1CC1: 0
CC#C[C@@H]1C(=O)OC[C@@H]1C1CC1: 2

C13H15NO2 (±1.1 kJ/mol):

C=C[C@@H](N/C=C\C(=O)O)c1ccc(C)cc1: 0
C=C[C@@H](N/C=C/C(=O)O)c1ccc(C)cc1: 13

C7H11NO (±0.8 kJ/mol):

O/N=C/[C@@]12CCC[C@@H]1C2: 0
O/N=C\[C@@]12CCC[C@@H]1C2: 6

C7H8F3NO (±2 kJ/mol):

CC(C)c1cc(C(F)(F)F)on1: 0
C#CN1CC[C@@H](OC(F)(F)F)C1: 83

C9H11NO2 (±2 kJ/mol):

N[C@@H](Cc1ccccc1)C(=O)O: 0
Cc1ccc([C@@H](N)C(=O)O)cc1: 4
Cc1ccc(NCC(=O)O)cc1: 12
C[C@@H](Nc1ccccc1)C(=O)O: 14
O=C(O)CNCc1ccccc1: 36
NC(=O)COCc1ccccc1: 56
CC(=O)[C@@H]1CC[C@H](CC#N)C1=O: 74
CC(=O)C[C@@H]1CC[C@@H](C#N)C1=O: 79
CC#C[C@@H]1CC[C@@H](C(N)=O)C1=O: 150
C#CC[C@@H]1CC[C@@H](C(N)=O)C1=O: 157
N#CC[C@@H]1CC[C@H]([C@H]2CO2)C1=O: 195
c1cc(COC[C@@H]2CO2)ccn1: 257